**Isomers, calculated (isolated molecules, 298.15 K)**

C7H14BO3P (±0.02 eV)

isomer: relative enthalpy (eV)
- C=C(CO/C=C\B(O)O)P(C)C: 0.000
- C=C[C@H](O/C=C\B(O)O)P(C)C: 0.062

C14H28N4O2SSi (±0.014 eV)

- C[C@]1(OCc2nncs2)CCC[C@@H]([C@H](O)[Si](C)(C)C)[C@H]1NN: 0.000
- C[C@]1(OCc2nncs2)CCC[C@H]([C@@H](O)[Si](C)(C)C)[C@@H]1NN: 0.131
- C[C@]1(OCc2nncs2)CCC[C@H]([C@H](O)[Si](C)(C)C)[C@@H]1NN: 0.164
- C[C@]1(OCc2nncs2)CCC[C@H]([C@H](O)[Si](C)(C)C)[C@H]1NN: 0.208

C11H13NO2S (±0.011 eV)

- NC(=O)[C@@H]1C[C@@H](Oc2ccccc2S)C1: 0.000
- NC(=O)[C@@H]1C[C@H](Oc2ccccc2S)C1: 0.015

C10H21NO2 (±0.02 eV)

- CC(C)[C@H]1C[C@@H](CCO)OC[C@H]1N: 0.000
- OCCC1(CCO)CCCNCC1: 0.488
- CO[C@H](O)C[C@@H]1CC[C@H](N(C)C)C1: 0.554
- COCN[C@H]1CCCCC[C@@H]1OC: 1.009